## Reaction enthalpies from bond strengths, computed (gas phase, 298.15 K, bond dissociation enthalpies in kJ/mol, from a machine-learned potential, ±2 kJ/mol)

NC(=O)C#[N+][O-] + OO -> O=C(O)C#[N+][O-] + NO; broken C-N in NC(=O)C#[N+][O-] 399.8, O-O in OO 209.5; formed C-O in O=C(O)C#[N+][O-] 429.5, N-O in NO 265.9; ΔH 609.3 - 695.4 = -86.1 kJ/mol

Nc1ccc(C=CC2CC2CCl)cc1 + BrBr -> ClCC1CC1Br + Nc1ccc(C=CBr)cc1; broken C-C in Nc1ccc(C=CC2CC2CCl)cc1 463.6, Br-Br in BrBr 192.5; formed C-Br in ClCC1CC1Br 322.3, C-Br in Nc1ccc(C=CBr)cc1 335.1; ΔH 656.1 - 657.4 = -1.3 kJ/mol